Geometry, computed (isolated molecules, Å, at the energy minimum)

**CC(C)(C)N(/C=C/c1ccccc1)S(=O)(=O)c1ccccn1, C17H20N2O2S**

Rotational constants (GHz): 0.359, 0.213, 0.168

42
CC(C)(C)N(/C=C/c1ccccc1)S(=O)(=O)c1ccccn1
C 0.24 -3.33 -0.22
C 1.42 -2.49 0.27
C 2.69 -3.11 -0.32
C 1.47 -2.49 1.79
N 1.23 -1.11 -0.29
C -0.09 -0.62 -0.46
C -0.47 0.15 -1.48
C -1.80 0.76 -1.57
C -2.54 1.09 -0.43
C -3.81 1.64 -0.54
C -4.36 1.88 -1.80
C -3.63 1.58 -2.94
C -2.35 1.03 -2.83
S 2.35 0.09 -0.13
O 3.49 -0.43 0.55
O 2.52 0.75 -1.39
C 1.55 1.29 0.93
C 1.50 2.62 0.54
C 0.90 3.52 1.41
C 0.38 3.04 2.61
C 0.49 1.69 2.89
N 1.06 0.81 2.07
H 0.14 -3.27 -1.30
H 0.43 -4.37 0.05
H -0.70 -3.03 0.24
H 2.65 -3.07 -1.41
H 3.59 -2.61 0.02
H 2.74 -4.16 -0.02
H 0.56 -2.04 2.20
H 1.53 -3.52 2.14
H 2.32 -1.93 2.15
H -0.78 -0.87 0.34
H 0.23 0.34 -2.29
H -2.11 0.94 0.55
H -4.37 1.89 0.35
H -5.35 2.31 -1.89
H -4.04 1.78 -3.92
H -1.78 0.80 -3.71
H 1.91 2.91 -0.42
H 0.82 4.56 1.15
H -0.10 3.71 3.31
H 0.09 1.28 3.81

**CC(C)(C)N(CC(F)F)[C@@H]1[C@@H]2CC[C@@H]2N[C@@H]1CNc1cccnn1, C17H27F2N5**

Rotational constants (GHz): 0.313, 0.172, 0.147

51
CC(C)(C)N(CC(F)F)[C@@H]1[C@@H]2CC[C@@H]2N[C@@H]1CNc1cccnn1
C -0.58 -0.16 2.43
C -1.08 1.17 1.86
C -0.54 2.32 2.73
C -2.61 1.14 1.96
N -0.68 1.31 0.44
C -1.28 2.46 -0.23
C -2.44 2.06 -1.11
F -3.01 3.19 -1.61
F -2.02 1.33 -2.18
C 0.75 1.06 0.20
C 1.53 1.96 -0.77
C 1.14 2.10 -2.27
C 2.43 1.34 -2.68
C 2.75 1.07 -1.19
N 2.49 -0.30 -0.74
C 1.10 -0.38 -0.26
C 0.18 -0.96 -1.32
N 0.51 -2.35 -1.60
C 0.17 -3.33 -0.71
C 0.72 -4.63 -0.84
C 0.30 -5.58 0.04
C -0.64 -5.19 1.02
N -1.12 -3.96 1.11
N -0.70 -3.02 0.25
H 0.50 -0.18 2.53
H -1.00 -0.29 3.43
H -0.90 -0.99 1.80
H 0.55 2.37 2.68
H -0.94 3.29 2.41
H -0.83 2.17 3.77
H -3.01 0.32 1.38
H -3.07 2.07 1.63
H -2.89 0.99 3.00
H -0.56 2.97 -0.86
H -1.66 3.20 0.48
H -3.21 1.48 -0.60
H 1.29 1.19 1.14
H 1.79 2.91 -0.31
H 1.10 3.13 -2.62
H 0.22 1.61 -2.56
H 2.29 0.43 -3.27
H 3.17 1.97 -3.17
H 3.73 1.39 -0.87
H 3.11 -0.52 0.03
H 1.06 -1.06 0.59
H 0.26 -0.42 -2.26
H -0.85 -0.91 -0.99
H 1.42 -2.47 -2.02
H 1.43 -4.84 -1.63
H 0.67 -6.59 0.01
H -1.02 -5.89 1.75

**CC(C)(C)N(CC(F)F)[C@@H]1[C@H]2CC[C@@H]2N[C@@H]1CNc1cccnn1, C17H27F2N5**

Rotational constants (GHz): 0.356, 0.132, 0.123

51
CC(C)(C)N(CC(F)F)[C@@H]1[C@H]2CC[C@@H]2N[C@@H]1CNc1cccnn1
C -3.45 -0.63 -1.92
C -2.38 0.44 -1.73
C -2.06 1.08 -3.09
C -2.96 1.50 -0.79
N -1.19 -0.15 -1.08
C -0.77 -1.49 -1.43
C -0.12 -1.68 -2.79
F 0.72 -2.75 -2.75
F -1.06 -1.98 -3.74
C -0.12 0.77 -0.73
C 1.32 0.51 -1.14
C 2.35 0.88 -2.25
C 3.33 1.15 -1.06
C 2.06 1.46 -0.24
N 1.58 1.10 1.08
C 0.11 0.94 0.85
C -0.43 -0.21 1.69
N -0.31 0.06 3.11
C 0.58 -0.62 3.92
C 1.81 -1.12 3.45
C 2.60 -1.75 4.37
C 2.15 -1.82 5.69
N 1.00 -1.31 6.08
N 0.20 -0.71 5.20
H -4.36 -0.15 -2.26
H -3.16 -1.38 -2.66
H -3.67 -1.13 -0.97
H -1.72 0.33 -3.80
H -1.30 1.85 -3.00
H -2.96 1.55 -3.50
H -3.22 1.05 0.17
H -3.86 1.93 -1.23
H -2.26 2.32 -0.61
H -0.03 -1.83 -0.70
H -1.60 -2.19 -1.36
H 0.43 -0.82 -3.15
H -0.39 1.75 -1.11
H 1.61 -0.49 -0.79
H 2.09 1.80 -2.77
H 2.62 0.11 -2.96
H 4.07 1.94 -1.17
H 3.81 0.23 -0.74
H 1.76 2.49 -0.52
H 1.75 1.81 1.78
H -0.42 1.85 1.16
H 0.09 -1.13 1.43
H -1.49 -0.35 1.45
H -1.17 0.24 3.60
H 2.11 -0.97 2.42
H 3.56 -2.17 4.09
H 2.74 -2.30 6.47

**CC(C)(C)N(CC(F)F)[C@@H]1[C@H]2CC[C@H]2N[C@@H]1CNc1cccnn1, C17H27F2N5**

Rotational constants (GHz): 0.309, 0.150, 0.134

51
CC(C)(C)N(CC(F)F)[C@@H]1[C@H]2CC[C@H]2N[C@@H]1CNc1cccnn1
C 1.81 0.53 -3.35
C 0.88 1.20 -2.33
C -0.12 2.09 -3.06
C 1.69 2.12 -1.42
N 0.15 0.20 -1.50
C -0.91 -0.51 -2.21
C -2.29 0.06 -1.92
F -2.67 -0.27 -0.65
F -3.18 -0.53 -2.76
C 1.02 -0.64 -0.67
C 1.16 -2.11 -1.09
C 2.35 -2.86 -0.45
C 1.38 -3.67 0.45
C 0.18 -2.90 -0.14
N -0.41 -1.93 0.79
C 0.52 -0.79 0.79
C -0.09 0.44 1.41
N -0.50 0.10 2.77
C -1.15 1.03 3.53
C -1.80 0.65 4.73
C -2.39 1.64 5.46
C -2.30 2.95 4.97
N -1.69 3.26 3.84
N -1.12 2.30 3.11
H 1.24 -0.10 -4.04
H 2.55 -0.09 -2.86
H 2.33 1.28 -3.94
H -0.75 1.55 -3.76
H 0.43 2.83 -3.64
H -0.75 2.62 -2.35
H 1.05 2.54 -0.64
H 2.54 1.63 -0.95
H 2.09 2.95 -2.01
H -0.78 -0.51 -3.29
H -0.95 -1.55 -1.91
H -2.37 1.13 -2.02
H 2.01 -0.18 -0.65
H 1.05 -2.26 -2.16
H 2.92 -3.47 -1.16
H 3.05 -2.22 0.09
H 1.50 -3.52 1.52
H 1.36 -4.73 0.24
H -0.60 -3.51 -0.59
H -1.30 -1.61 0.41
H 1.38 -1.09 1.39
H 0.64 1.24 1.45
H -0.93 0.80 0.82
H -0.80 -0.85 2.88
H -1.81 -0.39 5.03
H -2.90 1.43 6.38
H -2.75 3.78 5.50

**CC(C)(C)N(CO)c1nnno1, C6H12N4O2**

Rotational constants (GHz): 1.449, 0.821, 0.613

24
CC(C)(C)N(CO)c1nnno1
C 0.17 -2.02 -0.55
C -0.27 -0.81 0.28
C -1.74 -1.00 0.67
C 0.55 -0.69 1.56
N -0.14 0.43 -0.54
C -1.16 1.47 -0.54
O -1.11 2.32 0.58
C 1.08 0.92 -0.84
N 1.34 2.19 -1.12
N 2.67 2.19 -1.40
N 3.21 1.08 -1.30
O 2.15 0.15 -0.91
H 1.22 -1.96 -0.82
H 0.01 -2.92 0.03
H -0.43 -2.09 -1.46
H -1.81 -1.92 1.24
H -2.10 -0.19 1.29
H -2.38 -1.11 -0.21
H 0.22 0.17 2.14
H 1.62 -0.58 1.34
H 0.42 -1.58 2.16
H -2.13 1.00 -0.54
H -1.04 2.04 -1.47
H -0.37 2.91 0.44

**CC(C)(C)N(N)[C@@H]1CCC[C@@H](OCS(N)(=O)=O)[C@@](NN)(C(=O)O)C1, C13H29N5O5S**

Rotational constants (GHz): 0.244, 0.196, 0.138

53
CC(C)(C)N(N)[C@@H]1CCC[C@@H](OCS(N)(=O)=O)[C@@](NN)(C(=O)O)C1
C -0.46 4.28 -0.60
C 0.32 3.02 -0.21
C 0.06 2.76 1.27
C 1.82 3.27 -0.42
N -0.23 1.90 -1.01
N -0.08 2.16 -2.40
C 0.13 0.53 -0.63
C 1.44 -0.01 -1.23
C 2.12 -1.01 -0.29
C 1.48 -2.39 -0.24
C -0.00 -2.43 0.11
O -0.30 -1.70 1.31
C 0.07 -2.34 2.49
S -0.65 -1.38 3.82
N 0.17 0.03 3.73
O -0.27 -2.03 5.03
O -2.01 -1.15 3.45
C -0.98 -1.86 -0.95
N -0.52 -2.35 -2.25
N -1.38 -1.91 -3.31
C -2.36 -2.49 -0.63
O -2.91 -3.25 -1.38
O -2.91 -2.19 0.55
C -1.10 -0.33 -0.95
H -0.11 5.13 -0.02
H -1.52 4.13 -0.41
H -0.32 4.49 -1.66
H 0.74 2.01 1.69
H -0.97 2.43 1.42
H 0.20 3.68 1.83
H 2.04 3.41 -1.48
H 2.12 4.17 0.11
H 2.42 2.44 -0.04
H 0.73 1.67 -2.77
H -0.89 1.80 -2.88
H 0.25 0.53 0.45
H 2.12 0.82 -1.39
H 1.26 -0.48 -2.20
H 2.16 -0.58 0.71
H 3.16 -1.15 -0.60
H 2.01 -3.00 0.50
H 1.60 -2.89 -1.20
H -0.27 -3.48 0.28
H -0.36 -3.34 2.58
H 1.15 -2.37 2.65
H 0.66 0.24 4.59
H -0.39 0.79 3.38
H -0.55 -3.36 -2.21
H -2.19 -2.51 -3.36
H -0.85 -1.99 -4.17
H -2.31 -1.68 1.10
H -1.46 -0.08 -1.94
H -1.89 -0.02 -0.25